**Geometry of C[C@H]1C[C@H](CO)CC[C@@H](C(F)(F)F)N1, C9H16F3NO (calculated, isolated molecules, Å, at the energy minimum)**

Rotational constants (GHz): 1.109, 0.396, 0.326

30
C9H16F3NO
C 2.13 -1.05 1.46
C 0.69 -0.56 1.45
C 0.60 0.89 0.96
C 0.60 1.05 -0.57
C 1.21 2.39 -0.93
O 1.29 2.48 -2.35
C -0.81 0.94 -1.15
C -1.46 -0.44 -1.10
C -1.42 -1.09 0.29
C -2.34 -2.29 0.34
F -1.96 -3.25 -0.52
F -3.60 -1.96 0.02
F -2.39 -2.84 1.56
N -0.09 -1.52 0.69
H 2.56 -0.99 0.45
H 2.18 -2.08 1.79
H 2.75 -0.43 2.12
H 0.32 -0.58 2.48
H -0.31 1.36 1.35
H 1.43 1.45 1.39
H 1.23 0.28 -1.02
H 0.60 3.20 -0.52
H 2.21 2.46 -0.49
H 1.64 3.34 -2.58
H -1.45 1.65 -0.61
H -0.79 1.27 -2.19
H -2.49 -0.36 -1.44
H -0.94 -1.11 -1.79
H -1.81 -0.40 1.04
H 0.42 -1.82 -0.13